## Proton affinity by substituent, computed (isolated molecules, 298.15 K, from a machine-learned potential, ±3 kJ/mol)

substituent	molecule	product	proton affinity (kJ/mol)
nitro	O=C(Cc1ccccc1)OC[N+](=O)[O-]	O=[N+]([O-])COC(=[OH+])Cc1ccccc1	810.4
cyano	N#CCOC(=O)Cc1ccccc1	N#CCOC(=[OH+])Cc1ccccc1	816.1
trifluoromethyl	O=C(Cc1ccccc1)OCC(F)(F)F	[OH+]=C(Cc1ccccc1)OCC(F)(F)F	823.9
fluoro	O=C(Cc1ccccc1)OCF	[OH+]=C(Cc1ccccc1)OCF	829.8
methylsulfonyl	CS(=O)(=O)COC(=O)Cc1ccccc1	CS(=O)(=O)COC(=[OH+])Cc1ccccc1	832.0
chloro	O=C(Cc1ccccc1)OCCl	[OH+]=C(Cc1ccccc1)OCCl	832.7
bromo	O=C(Cc1ccccc1)OCBr	[OH+]=C(Cc1ccccc1)OCBr	833.6
hydroxy	O=C(Cc1ccccc1)OCO	OCOC(=[OH+])Cc1ccccc1	848.1
mercapto	O=C(Cc1ccccc1)OCS	[OH+]=C(Cc1ccccc1)OCS	851.4
ethynyl	C#CCOC(=O)Cc1ccccc1	C#CCOC(=[OH+])Cc1ccccc1	854.2
formyl	O=CCOC(=O)Cc1ccccc1	O=CCOC(=[OH+])Cc1ccccc1	855.0
carboxy	O=C(O)COC(=O)Cc1ccccc1	O=C(O)COC(=[OH+])Cc1ccccc1	855.5
H	COC(=O)Cc1ccccc1	COC(=[OH+])Cc1ccccc1	857.2
allyl	C=CCCOC(=O)Cc1ccccc1	C=CCCOC(=[OH+])Cc1ccccc1	862.0
methylthio	CSCOC(=O)Cc1ccccc1	CSCOC(=[OH+])Cc1ccccc1	862.3
methoxycarbonyl	COC(=O)COC(=O)Cc1ccccc1	COC(=O)COC(=[OH+])Cc1ccccc1	863.6
acetoxy	CC(=O)OCOC(=O)Cc1ccccc1	CC(=O)OCOC(=[OH+])Cc1ccccc1	864.3
methoxy	COCOC(=O)Cc1ccccc1	COCOC(=[OH+])Cc1ccccc1	864.7
vinyl	C=CCOC(=O)Cc1ccccc1	C=CCOC(=[OH+])Cc1ccccc1	865.0
acetyl	CC(=O)COC(=O)Cc1ccccc1	CC(=O)COC(=[OH+])Cc1ccccc1	865.3
methyl	CCOC(=O)Cc1ccccc1	CCOC(=[OH+])Cc1ccccc1	867.6
ethyl	CCCOC(=O)Cc1ccccc1	CCCOC(=[OH+])Cc1ccccc1	868.3
isopropyl	CC(C)COC(=O)Cc1ccccc1	CC(C)COC(=[OH+])Cc1ccccc1	868.7
acetamido	CC(=O)NCOC(=O)Cc1ccccc1	CC(=O)NCOC(=[OH+])Cc1ccccc1	870.0
tert-butyl	CC(C)(C)COC(=O)Cc1ccccc1	CC(C)(C)COC(=[OH+])Cc1ccccc1	870.8
amino	NCOC(=O)Cc1ccccc1	NCOC(=[OH+])Cc1ccccc1	872.1
phenyl	O=C(Cc1ccccc1)OCc1ccccc1	[OH+]=C(Cc1ccccc1)OCc1ccccc1	872.4
cyclopropyl	O=C(Cc1ccccc1)OCC1CC1	[OH+]=C(Cc1ccccc1)OCC1CC1	875.3
hydroxymethyl	O=C(Cc1ccccc1)OCCO	OCCOC(=[OH+])Cc1ccccc1	877.1
benzyl	O=C(Cc1ccccc1)OCCc1ccccc1	[OH+]=C(Cc1ccccc1)OCCc1ccccc1	879.5